Conformers, calculated (isolated molecules, atoms numbered as in the SMILES, hydrogens last, from a machine-learned potential, ±0.4 kJ/mol)

C1CN[C@@H]2N[C@@H]3NCCC[C@H]3[C@@H]2NC1

{"conformer": "1", "shape": "N5 on C6 equatorial; C12 on C11 equatorial", "energy_above_the_lowest_kj_per_mol": 0.0}
{"conformer": "2", "shape": "N5 on C6 equatorial; C12 on C11 equatorial", "energy_above_the_lowest_kj_per_mol": 7.7}
{"conformer": "3", "shape": "N5 on C6 equatorial; C12 on C11 equatorial", "energy_above_the_lowest_kj_per_mol": 9.6}
{"conformer": "4", "shape": "N5 on C6 equatorial; C12 on C11 equatorial", "energy_above_the_lowest_kj_per_mol": 20.8}

C1CN[C@@H]2N[C@H]3NCCC[C@@H]3[C@@H]2NC1

{"conformer": "1", "shape": "N5 on C6 equatorial; C12 on C11 equatorial", "energy_above_the_lowest_kj_per_mol": 0.0}
{"conformer": "2", "shape": "N5 on C6 equatorial; C12 on C11 equatorial", "energy_above_the_lowest_kj_per_mol": 13.7}
{"conformer": "3", "shape": "differs in other angles", "energy_above_the_lowest_kj_per_mol": 24.3}
{"conformer": "4", "shape": "differs in other angles", "energy_above_the_lowest_kj_per_mol": 32.4}
{"conformer": "5", "shape": "differs in other angles", "energy_above_the_lowest_kj_per_mol": 37.3}

C1CN[C@@H]2N[C@H]3NCCC[C@@H]3[C@H]2NC1

{"conformer": "1", "shape": "N5 on C6 equatorial; C12 on C11 equatorial", "energy_above_the_lowest_kj_per_mol": 0.0}
{"conformer": "2", "shape": "differs in other angles", "energy_above_the_lowest_kj_per_mol": 13.7}
{"conformer": "3", "shape": "N5 on C6 equatorial; C12 on C11 equatorial", "energy_above_the_lowest_kj_per_mol": 17.6}
{"conformer": "4", "shape": "differs in other angles", "energy_above_the_lowest_kj_per_mol": 27.5}

C1CN[C@@H]2NCC[C@@H]3SCNC[C@@]23C1

{"conformer": "1", "shape": "N5 on C4 axial; C12 on C13 axial; C8 on C13 equatorial; N3 on C4 equatorial; S9 on C8 equatorial; C12 on C13 equatorial; C14 on C13 axial; C7 on C8 equatorial; C14 on C13 axial; C4 on C13 equatorial", "energy_above_the_lowest_kj_per_mol": 0.0}
{"conformer": "2", "shape": "N5 on C4 axial; C12 on C13 axial; C8 on C13 equatorial; N3 on C4 equatorial; S9 on C8 equatorial; C12 on C13 equatorial; C14 on C13 axial; C7 on C8 equatorial; C14 on C13 axial; C4 on C13 equatorial", "energy_above_the_lowest_kj_per_mol": 10.5}
{"conformer": "3", "shape": "differs in other angles", "energy_above_the_lowest_kj_per_mol": 31.4}

C1CN[C@@H]2NCC[C@H]3SCNC[C@]23C1

{"conformer": "1", "shape": "differs in other angles", "energy_above_the_lowest_kj_per_mol": 0.0}
{"conformer": "2", "shape": "differs in other angles", "energy_above_the_lowest_kj_per_mol": 18.5}
{"conformer": "3", "shape": "differs in other angles", "energy_above_the_lowest_kj_per_mol": 27.3}

C1CN[C@H]2NCCC[C@H]2C1

{"conformer": "1", "shape": "N5 on C4 equatorial; C8 on C9 axial; N3 on C4 axial; C10 on C9 equatorial", "energy_above_the_lowest_kj_per_mol": 0.0}
{"conformer": "2", "shape": "N5 on C4 equatorial; C8 on C9 axial; N3 on C4 axial; C10 on C9 equatorial", "energy_above_the_lowest_kj_per_mol": 3.1}
{"conformer": "3", "shape": "differs in other angles", "energy_above_the_lowest_kj_per_mol": 21.5}